Calculated reaction enthalpies from bond strengths (gas phase, 298.15 K, bond dissociation enthalpies in kJ/mol, machine-learned potential, ±2 kJ/mol)

NC(C(=O)O)C(=O)O + CCl (chloromethane) → COC(=O)C(N)C(=O)O + Cl (hydrogen chloride)
Broken: O-H in NC(C(=O)O)C(=O)O 476.3, C-Cl in CCl (chloromethane) 349.7
Formed: O-C in COC(=O)C(N)C(=O)O 374.7, H-Cl in Cl (hydrogen chloride) 431.1
ΔH = 826.0 - 805.8 = 20.2 kJ/mol

CCc1nc(NC(C)=O)co1 + C (methane) → CC(=O)Nc1coc(C)n1 + CC (ethane)
Broken: C-C in CCc1nc(NC(C)=O)co1 471.6, C-H in C (methane) 438.0
Formed: C-C in CC(=O)Nc1coc(C)n1 477.3, C-H in CC (ethane) 422.8
ΔH = 909.6 - 900.1 = 9.5 kJ/mol

COC(=O)c1nccc(C)n1 + CCl (chloromethane) → C (methane) + COC(=O)c1ncc(Cl)c(C)n1
Broken: H-C in COC(=O)c1nccc(C)n1 477.6, C-Cl in CCl (chloromethane) 349.7
Formed: H-C in C (methane) 438.0, C-Cl in COC(=O)c1ncc(Cl)c(C)n1 406.7
ΔH = 827.3 - 844.7 = -17.4 kJ/mol

Cc1nonc1CO + F (hydrogen fluoride) → CF (fluoromethane) + OCc1cnon1
Broken: C-C in Cc1nonc1CO 475.4, F-H in F (hydrogen fluoride) 570.3
Formed: C-F in CF (fluoromethane) 461.5, C-H in OCc1cnon1 501.4
ΔH = 1045.7 - 962.9 = 82.8 kJ/mol